# Computed bond dissociation enthalpies (gas phase, 298.15 K, some bonds left out, from a machine-learned potential, ±2 kJ/mol)

## C1CC(C2CS2)C1

bond: radicals formed | bond dissociation enthalpy (kJ/mol)
C-H: [CH]1SC1C1CCC1 + [H] | 423
C-H: [CH]1CCC1C1CS1 + [H] | 421
C-H: [CH]1CC(C2CS2)C1 + [H] | 419
C-H: C1CC([C]2CS2)C1 + [H] | 416
C-C: [CH]1CCC1 + [CH]1CS1 | 393

## COc1csc(-c2ccccc2)n1

C-C: COc1cs[c]n1 + [c]1ccccc1 | 503
C-H: COc1[c]sc(-c2ccccc2)n1 + [H] | 500
C-H: COc1csc(-c2cc[c]cc2)n1 + [H] | 473
C-H: COc1csc(-c2c[c]ccc2)n1 + [H] | 471
C-H: COc1csc(-c2[c]cccc2)n1 + [H] | 471
C-O: C[O] + [c]1csc(-c2ccccc2)n1 | 439
C-H: [CH2]Oc1csc(-c2ccccc2)n1 + [H] | 411
C-O: [CH3] + [O]c1csc(-c2ccccc2)n1 | 252

## C=CPC[Si](C)(C)C

C-H: [CH]=CPC[Si](C)(C)C + [H] | 455
C-H: C=[C]PC[Si](C)(C)C + [H] | 427
C-H: [CH2][Si](C)(C)CPC=C + [H] | 426
C-H: C=CP[CH][Si](C)(C)C + [H] | 394
C-Si: C=CPC[Si](C)C + [CH3] | 390
C-Si: [CH2]PC=C + C[Si](C)C | 371
C-P: [CH]=C + C[Si](C)(C)C[PH] | 340
P-H: C=C[P]C[Si](C)(C)C + [H] | 312
C-P: C=C[PH] + [CH2][Si](C)(C)C | 283

## CC(=O)C1CC(Cc2ccccc2)CO1

C-H: CC(=O)C1CC(Cc2cc[c]cc2)CO1 + [H] | 473
C-H: CC(=O)C1CC(Cc2c[c]ccc2)CO1 + [H] | 471
C-H: CC(=O)C1CC(Cc2[c]cccc2)CO1 + [H] | 471
C-C: [CH2]C1COC(C(C)=O)C1 + [c]1ccccc1 | 430
C-H: CC(=O)C1[CH]C(Cc2ccccc2)CO1 + [H] | 407
C-H: CC(=O)C1C[C](Cc2ccccc2)CO1 + [H] | 405
C-H: [CH2]C(=O)C1CC(Cc2ccccc2)CO1 + [H] | 401
C-H: CC(=O)C1CC(Cc2ccccc2)[CH]O1 + [H] | 393
C-H: CC(=O)C1CC([CH]c2ccccc2)CO1 + [H] | 372
C-C: [CH3] + O=[C]C1CC(Cc2ccccc2)CO1 | 357
C-H: CC(=O)[C]1CC(Cc2ccccc2)CO1 + [H] | 335
C-C: C[C]=O + [CH]1CC(Cc2ccccc2)CO1 | 327
C-C: CC(=O)C1C[CH]CO1 + [CH2]c1ccccc1 | 320

## CS(=O)(=O)CC(=O)c1cccc(C(N)=O)c1

C-H: CS(=O)(=O)CC(=O)c1[c]ccc(C(N)=O)c1 + [H] | 476
C-H: CS(=O)(=O)CC(=O)c1cc[c]c(C(N)=O)c1 + [H] | 474
C-H: CS(=O)(=O)CC(=O)c1c[c]cc(C(N)=O)c1 + [H] | 473
N-H: CS(=O)(=O)CC(=O)c1cccc(C([NH])=O)c1 + [H] | 469
C-H: CS(=O)(=O)CC(=O)c1[c]c(C(N)=O)ccc1 + [H] | 461
C-C: CS(=O)(=O)C[C]=O + NC(=O)c1c[c]ccc1 | 428
C-C: CS(=O)(=O)CC(=O)c1c[c]ccc1 + N[C]=O | 427
C-N: CS(=O)(=O)CC(=O)c1cccc([C]=O)c1 + [NH2] | 420
C-H: CS(=O)(=O)[CH]C(=O)c1cccc(C(N)=O)c1 + [H] | 419
C-C: [CH2]S(C)(=O)=O + NC(=O)c1cccc([C]=O)c1 | 365
C-S: [CH3] + NC(=O)c1cccc(C(=O)C[S](=O)=O)c1 | 313
C-S: C[S](=O)=O + [CH2]C(=O)c1cccc(C(N)=O)c1 | 276

## COCCCCC1CC1

C-H: COCCCCC1[CH]C1 + [H] | 455
C-H: COCCCC[C]1CC1 + [H] | 443
C-H: COC[CH]CCC1CC1 + [H] | 418
C-H: COCC[CH]CC1CC1 + [H] | 416
C-C: [CH2]CCCOC + [CH]1CC1 | 411
C-H: COCCC[CH]C1CC1 + [H] | 406
C-H: [CH2]OCCCCC1CC1 + [H] | 402
C-H: CO[CH]CCCC1CC1 + [H] | 398
C-C: [CH2]COC + [CH2]CC1CC1 | 376
C-C: [CH2]OC + [CH2]CCC1CC1 | 362
C-C: [CH2]CCOC + [CH2]C1CC1 | 362
C-O: C[O] + [CH2]CCCC1CC1 | 360
C-O: [CH3] + [O]CCCCC1CC1 | 350